Computed tautomeric equilibria (gas phase, 298.15 K, from a machine-learned potential, ±0.03 eV)

tautomer A	tautomer B	ΔH (A to B) (eV)	ΔG (A to B) (eV)	B at equilibrium (%)
COC(O)=C1CCN(Cc2ccccc2)C1	COC(=O)C1CCN(Cc2ccccc2)C1	-1.179	-1.160	>99
[N-]=[N+]=CC(O)=Cc1ccc(F)cc1	[N-]=[N+]=CC(=O)Cc1ccc(F)cc1	-0.541	-0.548	>99
Nc1ccc(C=C(O)CCc2ccccc2)cc1	Nc1ccc(CC(O)=CCc2ccccc2)cc1	0.143	0.131	<1
Nc1ccc(CC(=O)CCc2ccccc2)cc1	Nc1ccc(CC(O)=CCc2ccccc2)cc1	0.542	0.517	<1